**Calculated conformers of CN(C)c1cc(Cc2ccccc2)c(C#N)o1 (gas phase, atoms numbered as in the SMILES, hydrogens last, ±0.004 eV)**

conformer: shape | energy above the lowest (eV)
1: C1-N2-C4-C5 149°; C5-C6-C7-C8 -61°; C6-C7-C8-C9 -67° | 0.000
2: C1-N2-C4-C5 -148°; C5-C6-C7-C8 -62°; C6-C7-C8-C9 -68° | 0.002
3: C1-N2-C4-C5 11°; C5-C6-C7-C8 -51°; C6-C7-C8-C9 -74° | 0.002
4: C1-N2-C4-C5 -11°; C5-C6-C7-C8 -58°; C6-C7-C8-C9 -75° | 0.003